# Calculated conformers (isolated molecules, atoms numbered as in the SMILES, hydrogens last, machine-learned potential, ±0.4 kJ/mol)

## C#CC[C@@H](Cl)CCC(C)(C)C

conformer: shape, relative energy (kJ/mol)
- 1: C2-C3-C4-Cl5 172°; C3-C4-C6-C7 174°; C4-C6-C7-C8 -178°; C6-C7-C8-C9 -60°, 0.00
- 2: C2-C3-C4-Cl5 179°; C3-C4-C6-C7 -55°; C4-C6-C7-C8 -175°; C6-C7-C8-C9 -60°, 1.38

## Cc1nnn(C(F)F)c1CS[C@@]1(C)O[C@@]2(C)[C@@H](O)O[C@H]2S1

- 1: N4-N5-C6-F7 127°; N5-C9-C10-S11 94°; C9-C10-S11-C12 -178°; C10-S11-C12-C13 127°; C15-C17-O18-H35 41°, 0.00
- 2: N4-N5-C6-F7 128°; N5-C9-C10-S11 90°; C9-C10-S11-C12 175°; C10-S11-C12-C13 124°; C15-C17-O18-H35 43°, 0.44
- 3: N4-N5-C6-F7 102°; N5-C9-C10-S11 65°; C9-C10-S11-C12 68°; C10-S11-C12-C13 -74°; C15-C17-O18-H35 58°, 2.15
- 4: N4-N5-C6-F7 105°; N5-C9-C10-S11 69°; C9-C10-S11-C12 65°; C10-S11-C12-C13 -77°; C15-C17-O18-H35 59°, 2.69
- 5: N4-N5-C6-F7 124°; N5-C9-C10-S11 97°; C9-C10-S11-C12 167°; C10-S11-C12-C13 -61°; C15-C17-O18-H35 56°, 4.97

## Cc1nnn(C(F)F)c1CS[C@@]1(C)O[C@@]2(C)[C@H](O)O[C@H]2S1

- 1: N4-N5-C6-F7 133°; N5-C9-C10-S11 113°; C9-C10-S11-C12 -81°; C10-S11-C12-C13 -70°; C15-C17-O18-H35 118°, 0.00
- 2: N4-N5-C6-F7 -121°; N5-C9-C10-S11 105°; C9-C10-S11-C12 -171°; C10-S11-C12-C13 -61°; C15-C17-O18-H35 172°, 2.10
- 3: N4-N5-C6-F7 116°; N5-C9-C10-S11 -98°; C9-C10-S11-C12 -166°; C10-S11-C12-C13 -62°; C15-C17-O18-H35 -180°, 3.85
- 4: N4-N5-C6-F7 125°; N5-C9-C10-S11 103°; C9-C10-S11-C12 161°; C10-S11-C12-C13 74°; C15-C17-O18-H35 177°, 6.51

## Cc1nnn(C(F)F)c1CS[C@@]1(C)O[C@]2(C)[C@H](O)O[C@@H]2S1

- 1: N4-N5-C6-F7 127°; N5-C9-C10-S11 -156°; C9-C10-S11-C12 75°; C10-S11-C12-C13 175°; C15-C17-O18-H35 -25°; hydrogen bond O18-H···O14 2.19 Å, 0.00
- 2: N4-N5-C6-F7 127°; N5-C9-C10-S11 117°; C9-C10-S11-C12 -82°; C10-S11-C12-C13 -62°; C15-C17-O18-H35 -32°; hydrogen bond O18-H···O14 2.10 Å, 0.18
- 3: N4-N5-C6-F7 126°; N5-C9-C10-S11 99°; C9-C10-S11-C12 174°; C10-S11-C12-C13 -174°; C15-C17-O18-H35 -26°; hydrogen bond O18-H···O14 2.17 Å, 3.33
- 4: N4-N5-C6-F7 125°; N5-C9-C10-S11 103°; C9-C10-S11-C12 -174°; C10-S11-C12-C13 -57°; C15-C17-O18-H35 -34°; hydrogen bond O18-H···O14 2.13 Å, 3.89
- 5: N4-N5-C6-F7 -128°; N5-C9-C10-S11 143°; C9-C10-S11-C12 -94°; C10-S11-C12-C13 179°; C15-C17-O18-H35 -25°; hydrogen bond O18-H···O14 2.19 Å, 4.56

## OC(O)(CCCl)c1ccc(F)cc1

- 1: H14-O1-C2-O3 -56°; O1-C2-O3-H15 -72°; O1-C2-C4-C5 48°; C2-C4-C5-Cl6 69°; O1-C2-C7-C8 38°, 0.00
- 2: H14-O1-C2-O3 62°; O1-C2-O3-H15 58°; O1-C2-C4-C5 178°; C2-C4-C5-Cl6 -179°; O1-C2-C7-C8 -146°, 4.67
- 3: H14-O1-C2-O3 78°; O1-C2-O3-H15 57°; O1-C2-C4-C5 -57°; C2-C4-C5-Cl6 80°; O1-C2-C7-C8 21°, 6.94
- 4: H14-O1-C2-O3 52°; O1-C2-O3-H15 65°; O1-C2-C4-C5 64°; C2-C4-C5-Cl6 179°; O1-C2-C7-C8 20°, 8.27
- 5: H14-O1-C2-O3 50°; O1-C2-O3-H15 69°; O1-C2-C4-C5 -57°; C2-C4-C5-Cl6 -84°; O1-C2-C7-C8 15°, 9.78

## N#C[C@@](N)(CF)[N+](=O)[O-]

- 1: C2-C3-N4-H10 177°; C2-C3-C5-F6 -180°; C2-C3-N7-O8 120°, 0.00
- 2: C2-C3-N4-H10 -169°; C2-C3-C5-F6 65°; C2-C3-N7-O8 170°, 8.40
- 3: C2-C3-N4-H10 -47°; C2-C3-C5-F6 -69°; C2-C3-N7-O8 74°, 14.58
- 4: C2-C3-N4-H10 61°; C2-C3-C5-F6 46°; C2-C3-N7-O8 57°, 22.44